# Electron affinities of radicals, computed (isolated molecules, 298.15 K, ±0.4 kcal/mol)

radical: anion; electron affinity (kcal/mol)
[O]CCOCO: [O-]CCOCO; 47.4
[O]CCOCc1ccccc1: [O-]CCOCc1ccccc1; 51.2
[O]CCOCF: [O-]CCOCF; 52.6
[O]COCC1CC1: [O-]COCC1CC1; 53.7
[S]COCc1ccccc1: [S-]COCc1ccccc1; 54.6
OCOC[S]: OCOC[S-]; 60.1
[S]COCBr: [S-]COCBr; 61.9
[O]COCO: [O-]COCO; 64.2
[O]COCCO: [O-]COCCO; 67.8